**Conformers of CC(=O)N[C@@H](C#N)C[S@](C)=O (calculated, gas phase, atoms numbered as in the SMILES, hydrogens last, ±0.004 eV)**

conformer: shape, ΔE (eV)
1: C1-C2-N4-C5 178°; C2-N4-C5-C6 107°; N4-C5-C8-S9 -66°; C5-C8-S9-C10 169°; hydrogen bond N4-H···O11 2.04 Å, 0.000
2: C1-C2-N4-C5 -178°; C2-N4-C5-C6 99°; N4-C5-C8-S9 -66°; C5-C8-S9-C10 170°; hydrogen bond N4-H···O11 2.04 Å, 0.000
3: C1-C2-N4-C5 176°; C2-N4-C5-C6 110°; N4-C5-C8-S9 -66°; C5-C8-S9-C10 169°; hydrogen bond N4-H···O11 2.04 Å, 0.002
4: C1-C2-N4-C5 175°; C2-N4-C5-C6 113°; N4-C5-C8-S9 -66°; C5-C8-S9-C10 168°; hydrogen bond N4-H···O11 2.04 Å, 0.010
5: C1-C2-N4-C5 173°; C2-N4-C5-C6 80°; N4-C5-C8-S9 49°; C5-C8-S9-C10 49°; hydrogen bond N4-H···O11 1.98 Å, 0.076